# Computed conformers (isolated molecules, atoms numbered as in the SMILES, hydrogens last, ±0.1 kcal/mol)

## N#C[C@@](O)(CCl)C[C@@H]1CO1

conformer: shape | ΔE (kcal/mol)
- 1: C2-C3-O4-H11 -86°; C2-C3-C5-Cl6 59°; C2-C3-C7-C8 57°; C3-C7-C8-C9 131°; hydrogen bond O4-H···O10 1.94 Å | 0.00
- 2: C2-C3-O4-H11 69°; C2-C3-C5-Cl6 -65°; C2-C3-C7-C8 61°; C3-C7-C8-C9 -95° | 1.38
- 3: C2-C3-O4-H11 -81°; C2-C3-C5-Cl6 -60°; C2-C3-C7-C8 56°; C3-C7-C8-C9 129°; hydrogen bond O4-H···O10 1.97 Å | 2.05
- 4: C2-C3-O4-H11 68°; C2-C3-C5-Cl6 -65°; C2-C3-C7-C8 -58°; C3-C7-C8-C9 -97° | 2.50
- 5: C2-C3-O4-H11 51°; C2-C3-C5-Cl6 58°; C2-C3-C7-C8 172°; C3-C7-C8-C9 146° | 2.69

18
N#C[C@@](O)(CCl)C[C@@H]1CO1 conformer 1, 0.00 kcal/mol
N 1.70 2.36 -0.80
C 1.09 1.39 -0.90
C 0.28 0.14 -0.99
O -1.02 0.44 -1.45
C 0.85 -0.77 -2.07
Cl 2.54 -1.22 -1.76
C 0.25 -0.53 0.38
C -0.28 0.39 1.45
C -1.33 -0.04 2.37
O -1.65 0.81 1.25
H -1.56 0.68 -0.68
H 0.26 -1.68 -2.10
H 0.80 -0.27 -3.03
H 1.25 -0.86 0.65
H -0.40 -1.41 0.29
H 0.37 1.20 1.75
H -1.72 -1.05 2.29
H -1.43 0.44 3.33

18
N#C[C@@](O)(CCl)C[C@@H]1CO1 conformer 2, 1.38 kcal/mol
N -0.41 -1.67 -2.00
C -0.36 -0.68 -1.41
C -0.30 0.58 -0.62
O 0.79 1.37 -1.02
C -1.62 1.33 -0.78
Cl -1.84 1.87 -2.46
C -0.09 0.25 0.86
C 1.20 -0.48 1.10
C 1.24 -1.94 1.16
O 1.28 -1.16 2.36
H 0.61 1.69 -1.91
H -2.47 0.70 -0.52
H -1.60 2.22 -0.15
H -0.92 -0.37 1.22
H -0.09 1.19 1.41
H 2.10 0.05 0.82
H 0.32 -2.50 1.01
H 2.16 -2.46 0.92

18
N#C[C@@](O)(CCl)C[C@@H]1CO1 conformer 3, 2.05 kcal/mol
N -2.25 1.44 -1.31
C -1.65 0.55 -0.89
C -0.79 -0.54 -0.36
O -1.23 -0.95 0.91
C -0.87 -1.75 -1.28
Cl -2.51 -2.38 -1.43
C 0.66 -0.04 -0.31
C 0.79 1.23 0.48
C 1.79 1.36 1.54
O 0.42 1.12 1.87
H -0.89 -0.32 1.56
H -0.52 -1.49 -2.28
H -0.25 -2.54 -0.86
H 1.26 -0.83 0.14
H 1.02 0.14 -1.33
H 0.42 2.13 0.01
H 2.45 0.53 1.74
H 2.15 2.34 1.82

18
N#C[C@@](O)(CCl)C[C@@H]1CO1 conformer 4, 2.50 kcal/mol
N -2.45 0.00 1.82
C -1.41 0.31 1.42
C -0.08 0.69 0.88
O 0.32 1.94 1.39
C 0.94 -0.39 1.22
Cl 1.18 -0.50 2.98
C -0.18 0.87 -0.63
C -0.67 -0.35 -1.36
C 0.25 -1.29 -1.99
O -0.46 -0.33 -2.77
H 0.49 1.83 2.34
H 0.61 -1.37 0.88
H 1.89 -0.13 0.78
H 0.81 1.15 -1.01
H -0.85 1.71 -0.82
H -1.65 -0.72 -1.07
H 1.32 -1.11 -1.92
H -0.05 -2.32 -2.15

## N#C[C@@](O)(CCl)CCCl

- 1: C2-C3-O4-H10 68°; C2-C3-C5-Cl6 -65°; C2-C3-C7-C8 61°; C3-C7-C8-Cl9 180° | 0.00
- 2: C2-C3-O4-H10 -76°; C2-C3-C5-Cl6 58°; C2-C3-C7-C8 48°; C3-C7-C8-Cl9 65° | 0.38
- 3: C2-C3-O4-H10 69°; C2-C3-C5-Cl6 -66°; C2-C3-C7-C8 -57°; C3-C7-C8-Cl9 178° | 1.56
- 4: C2-C3-O4-H10 165°; C2-C3-C5-Cl6 -175°; C2-C3-C7-C8 -52°; C3-C7-C8-Cl9 -78° | 1.95
- 5: C2-C3-O4-H10 -163°; C2-C3-C5-Cl6 65°; C2-C3-C7-C8 -165°; C3-C7-C8-Cl9 -61° | 1.97

16
N#C[C@@](O)(CCl)CCCl conformer 1, 0.00 kcal/mol
N -2.10 0.98 1.53
C -1.40 0.54 0.72
C -0.47 -0.02 -0.30
O -0.72 -1.39 -0.48
C -0.62 0.75 -1.60
Cl -2.25 0.52 -2.29
C 0.97 0.11 0.20
C 1.21 -0.65 1.49
Cl 2.90 -0.45 2.00
H -1.58 -1.49 -0.90
H 0.09 0.37 -2.32
H -0.48 1.82 -1.45
H 1.20 1.17 0.35
H 1.62 -0.27 -0.58
H 0.58 -0.28 2.29
H 1.03 -1.71 1.35

16
N#C[C@@](O)(CCl)CCCl conformer 2, 0.38 kcal/mol
N 1.59 1.42 1.72
C 0.81 0.70 1.26
C -0.14 -0.23 0.60
O 0.26 -1.56 0.82
C -1.50 -0.16 1.30
Cl -2.19 1.48 1.28
C -0.26 0.12 -0.89
C 1.05 0.33 -1.62
Cl 2.04 -1.17 -1.72
H 1.00 -1.76 0.24
H -2.18 -0.82 0.78
H -1.38 -0.46 2.33
H -0.82 1.06 -0.97
H -0.84 -0.67 -1.36
H 0.87 0.64 -2.64
H 1.68 1.07 -1.13

16
N#C[C@@](O)(CCl)CCCl conformer 3, 1.56 kcal/mol
N -2.56 1.12 -0.21
C -1.64 0.42 -0.31
C -0.45 -0.46 -0.39
O -0.83 -1.79 -0.64
C 0.48 0.06 -1.48
Cl -0.28 -0.09 -3.09
C 0.27 -0.48 0.96
C 0.68 0.89 1.47
Cl 1.44 0.73 3.08
H -1.18 -1.83 -1.53
H 1.39 -0.54 -1.49
H 0.72 1.11 -1.34
H 1.14 -1.12 0.86
H -0.41 -0.95 1.68
H 1.41 1.37 0.83
H -0.18 1.55 1.59

16
N#C[C@@](O)(CCl)CCCl conformer 4, 1.95 kcal/mol
N 0.92 2.52 1.01
C 0.52 1.70 0.30
C 0.03 0.59 -0.54
O -0.59 1.18 -1.66
C 1.27 -0.20 -0.97
Cl 0.80 -1.49 -2.11
C -1.01 -0.21 0.25
C -0.61 -0.69 1.64
Cl 0.43 -2.15 1.60
H -0.69 0.48 -2.32
H 1.75 -0.67 -0.12
H 1.95 0.46 -1.49
H -1.87 0.46 0.37
H -1.33 -1.05 -0.36
H -0.08 0.07 2.19
H -1.50 -0.98 2.19